**Reaction thermochemistry (calculated, isolated molecules, 298.15 K, ±0.019 to 0.04 eV)**

| reaction | type | ΔH (eV) | ΔG (eV) |
| --- | --- | --- | --- |
| O=C(O)CC1CCCO1 + methane (C) -> acetic acid (CC(=O)O) + CC1CCCO1 | exchange of groups with methane | 0.084 | -0.065 |
| O=C(O)CC1CCCO1 + chlorine (ClCl) -> O=C(O)CC1CC(Cl)CO1 + hydrogen chloride (Cl) | chlorination of a saturated carbon | -1.307 | -1.310 |
| O=C(O)CC1CCCO1 + chlorine (ClCl) -> O=C(O)CC1CCC(Cl)O1 + hydrogen chloride (Cl) | chlorination of a saturated carbon | -1.533 | -1.509 |
| O=C(O)CC1CCCO1 + methane (C) -> CCC1CCCO1 + formic acid (O=CO) | exchange of groups with methane | 0.403 | 0.286 |
| O=C(O)CC1CCCO1 -> CC1CCCO1 + carbon dioxide (O=C=O) | loss of carbon dioxide | -0.310 | -0.806 |
| O=C(O)CC1CCCO1 + methanol (CO) -> COC(=O)CC1CCCO1 + water (O) | esterification with methanol | -0.218 | -0.204 |
| O=C(O)CC1CCCO1 + methylamine (CN) -> CNC(=O)CC1CCCO1 + water (O) | condensation of the acid with methylamine | -0.356 | -0.334 |
| O=CC1CCCO1 + hydrogen cyanide (C#N) -> N#CC(O)C1CCCO1 | addition of hydrogen cyanide to the carbonyl group | -0.735 | -0.227 |
| O=CC1CCCO1 + chlorine (ClCl) -> O=CC1CCC(Cl)O1 + hydrogen chloride (Cl) | chlorination of a saturated carbon | -1.502 | -1.468 |
| O=CC1CCCO1 + methanol (CO) -> COC(O)C1CCCO1 | addition of methanol to the carbonyl group | -0.636 | -0.056 |
| O=CC1CCCO1 + chlorine (ClCl) -> O=CC1(Cl)CCCO1 + hydrogen chloride (Cl) | chlorination of a saturated carbon | -1.471 | -1.447 |
| O=CC1CCCO1 + hydroxylamine (NO) -> ON=CC1CCCO1 + water (O) | oxime formation | -0.571 | -0.510 |
| O=CC1CCCO1 + hydrogen peroxide (OO) -> O=C(O)C1CCCO1 + water (O) | oxidation of the C(=O)-H group with hydrogen peroxide | -3.850 | -3.765 |
| O=CC1CCCO1 + water (O) -> OC(O)C1CCCO1 | hydration of the carbonyl group | -0.435 | 0.088 |
| O=CC1CCCO1 + methane (C) -> formaldehyde (C=O) + CC1CCCO1 | exchange of groups with methane | 0.361 | 0.312 |
| O=[N+]([O-])c1ccc(C2CCCO2)cc1 + nitric acid (O[N+](=O)[O-]) -> O=[N+]([O-])c1ccc(C2CCCO2)cc1[N+](=O)[O-] + water (O) | nitration of the aromatic ring with nitric acid | -0.851 | -0.779 |
| O=[N+]([O-])c1ccc(C2CCCO2)cc1 + chlorine (ClCl) -> O=[N+]([O-])c1ccc(C2CC(Cl)CO2)cc1 + hydrogen chloride (Cl) | chlorination of a saturated carbon | -1.294 | -1.263 |
| O=[N+]([O-])c1ccc(C2CCCO2)cc1 + 3 hydrogen ([H][H]) -> Nc1ccc(C2CCCO2)cc1 + 2 water (O) | reduction of the nitro group with hydrogen | -4.698 | -4.562 |
| O=[N+]([O-])c1ccc(C2CCCO2)cc1 + nitric acid (O[N+](=O)[O-]) -> O=[N+]([O-])c1ccc(C2CCCO2)c([N+](=O)[O-])c1 + water (O) | nitration of the aromatic ring with nitric acid | -1.119 | -1.033 |
| O=[N+]([O-])c1ccc(C2CCCO2)cc1 + chlorine (ClCl) -> O=[N+]([O-])c1ccc(C2CCCO2)c(Cl)c1 + hydrogen chloride (Cl) | chlorination of the aromatic ring | -1.246 | -1.209 |
| O=[N+]([O-])c1ccc(C2CCCO2)cc1 + chlorine (ClCl) -> O=[N+]([O-])c1ccc(C2OCCC2Cl)cc1 + hydrogen chloride (Cl) | chlorination of a saturated carbon | -1.291 | -1.253 |
| O=[N+]([O-])c1ccc(C2CCCO2)cc1 + chlorine (ClCl) -> O=[N+]([O-])c1ccc(C2CCCO2)cc1Cl + hydrogen chloride (Cl) | chlorination of the aromatic ring | -0.972 | -0.945 |
| OC1CCCO1 -> C1=COCC1 + water (O) | loss of water | 0.694 | 0.213 |
| OC1CCCO1 -> O=C1CCCO1 + hydrogen ([H][H]) | loss of hydrogen from the alcohol | 0.169 | -0.189 |
| OC1CCCO1 + chlorine (ClCl) -> OC1CCC(Cl)O1 + hydrogen chloride (Cl) | chlorination of a saturated carbon | -1.475 | -1.436 |
| OC1CCCO1 + chlorine (ClCl) -> OC1OCCC1Cl + hydrogen chloride (Cl) | chlorination of a saturated carbon | -1.286 | -1.254 |